Bonds broken and formed (computed, gas phase, 298.15 K, bond dissociation enthalpies in kJ/mol, ±2 kJ/mol)

C[Si](C)(C)c1ccc(F)o1 + C -> C[Si](C)(C)C + Fc1ccco1; broken Si-C in C[Si](C)(C)c1ccc(F)o1 482, C-H in C 438; formed Si-C in C[Si](C)(C)C 389, C-H in Fc1ccco1 507; ΔH 920 - 896 = 24 kJ/mol

O=C1C=CC=CC1c1ccccc1 + Cl -> O=C1C=CC=CC1Cl + c1ccccc1; broken C-C in O=C1C=CC=CC1c1ccccc1 295, Cl-H in Cl 431; formed C-Cl in O=C1C=CC=CC1Cl 205, C-H in c1ccccc1 471; ΔH 726 - 676 = 50 kJ/mol